Geometry and vibrations, calculated (gas phase, Å, at the energy minimum)

CC(C)(C)CNS(=O)(=O)CCN, C7H18N2O2S

30
CC(C)(C)CNS(=O)(=O)CCN
H -0.7720 3.0863 2.4379
H -1.1087 -0.1561 -2.4447
S 0.1923 0.3971 2.1948
C 0.5384 -0.5108 -0.2819
H -2.0957 -0.8365 -1.1407
O 1.2265 -0.5139 2.5705
H 0.6211 -2.6905 -2.9263
H -1.5301 3.4952 0.3098
H 1.9076 -2.2917 -1.7867
C -0.0570 -1.5876 -1.1932
N -0.4006 -0.0944 0.7599
H 1.6784 1.8458 1.0940
C -0.0315 3.0905 1.6407
H 0.8409 0.3485 -0.8934
H 1.2442 -1.0416 -2.8468
C 0.9923 -1.9202 -2.2500
H 1.5325 2.1783 2.8225
H -0.1270 3.1156 -0.4065
H 0.5004 4.0454 1.6818
N -0.7319 2.8782 0.3697
H -1.0672 0.6043 0.4447
C 0.9682 1.9782 1.9122
H -1.7183 -1.8087 -2.5583
H -1.1050 -2.6060 0.4061
H -0.8024 -3.6077 -1.0213
C -0.3839 -2.8336 -0.3769
H 1.4239 -0.9078 0.2133
C -1.3188 -1.0618 -1.8717
H 0.5141 -3.2325 0.0967
O -0.9305 0.6380 3.0436

Harmonic vibrations (cm^-1): 18, 40, 75, 89, 134, 192, 204, 226, 232, 263, 266, 275, 291, 307, 336, 357, 382, 407, 450, 461, 508, 530, 552, 694, 764, 768, 828, 865, 897, 936, 952, 955, 960, 965, 978, 1006, 1054, 1082, 1089, 1115, 1136, 1191, 1238, 1256, 1266, 1299, 1311, 1336, 1359, 1389, 1391, 1403, 1404, 1431, 1432, 1453, 1485, 1485, 1490, 1494, 1504, 1512, 1513, 1516, 1528, 1660, 2986, 3014, 3022, 3025, 3033, 3057, 3096, 3099, 3103, 3105, 3108, 3110, 3110, 3122, 3126, 3495, 3503, 3590
Zero-point energy: 692 kJ/mol
Entropy at 298.15 K (vibrations below 60 cm^-1 counted as 60): 497.3 J/(mol K)
Rotational constants (GHz): 1.260, 0.507, 0.434

CC(C)(C)CNS(=O)(=O)CF, C6H14FNO2S

25
CC(C)(C)CNS(=O)(=O)CF
N 0.7019 -1.0015 -0.1331
H 0.5977 -0.0386 2.3694
S 0.8848 -2.0702 -1.3322
H -2.4043 0.1365 2.0602
O -0.3560 -2.1948 -2.0234
C 1.9725 -1.2848 -2.5168
C 0.0456 0.2831 -0.3719
H -1.9880 2.0539 -0.3739
H -0.3282 1.3594 2.8906
H -0.5430 2.8553 0.2558
F 3.1313 -0.8977 -1.8952
O 1.5716 -3.1887 -0.7831
C 0.2049 0.9258 2.0445
H -1.4532 -1.1987 1.3990
H 2.1892 -2.0136 -3.2950
H 1.0440 1.5819 1.8048
H 0.7804 1.0413 -0.6625
C -1.8520 -0.2083 1.1855
C -0.7341 0.7730 0.8505
H 1.5019 -0.9978 0.4832
H -1.9076 2.5256 1.3240
H -2.5524 -0.2982 0.3542
C -1.3264 2.1326 0.4899
H -0.6452 0.1360 -1.2019
H 1.4648 -0.4115 -2.9225

Harmonic vibrations (cm^-1): 21, 41, 81, 105, 172, 188, 224, 227, 264, 278, 295, 328, 336, 374, 398, 407, 456, 493, 524, 556, 603, 762, 777, 885, 932, 952, 955, 960, 965, 968, 1054, 1080, 1101, 1116, 1200, 1230, 1247, 1256, 1299, 1330, 1360, 1390, 1404, 1406, 1408, 1434, 1466, 1478, 1487, 1491, 1495, 1501, 1514, 1518, 1528, 3009, 3024, 3027, 3034, 3078, 3098, 3099, 3103, 3107, 3107, 3112, 3123, 3154, 3584
Zero-point energy: 550 kJ/mol
Entropy at 298.15 K (vibrations below 60 cm^-1 counted as 60): 469.6 J/(mol K)
Rotational constants (GHz): 1.640, 0.542, 0.498

CC(C)(C)CNS(=O)(=O)CS(C)(=O)=O, C7H17NO4S2

31
CC(C)(C)CNS(=O)(=O)CS(C)(=O)=O
H 2.5538 -0.6166 2.3287
H 1.2220 0.3856 0.5706
O 1.5410 1.9590 -3.3729
H -1.0089 2.2566 -4.4266
H -0.5442 -0.6984 -0.6722
H 0.0146 -2.5897 0.3807
C 0.8429 -2.3059 1.0310
C 0.4785 -1.1176 1.9186
C 1.6321 -0.8243 2.8743
O 0.6194 -0.1631 -2.4786
H -1.0483 -0.5881 3.3639
N -0.7862 -0.0517 0.0707
H 1.7096 -2.0810 0.4069
C 0.2761 0.1354 1.0644
H 0.6047 2.3239 -0.8757
H -0.6362 -2.3055 3.3352
O -2.4757 0.7867 -1.4965
H -0.6799 3.0386 -1.8759
H -1.7369 0.7743 -3.7110
H -0.0192 0.9688 1.7003
C -0.8407 1.2272 -4.1234
H 1.4077 0.0354 3.5073
C -0.7871 -1.4232 2.7125
S 0.4256 1.1961 -2.9033
C -0.2476 2.1052 -1.5190
O -1.8356 2.1430 0.4912
S -1.4993 1.2487 -0.5643
H -0.4470 0.6462 -4.9544
H -1.6301 -1.6103 2.0492
H 1.0837 -3.1735 1.6455
H 1.8110 -1.6818 3.5228

Harmonic vibrations (cm^-1): 18, 33, 51, 90, 121, 154, 185, 186, 202, 226, 245, 263, 269, 279, 288, 304, 335, 343, 354, 384, 408, 455, 468, 495, 518, 528, 573, 698, 710, 763, 778, 784, 869, 893, 940, 953, 957, 964, 969, 987, 993, 1054, 1083, 1109, 1116, 1173, 1203, 1231, 1242, 1256, 1299, 1332, 1356, 1374, 1391, 1402, 1406, 1407, 1415, 1435, 1457, 1471, 1478, 1486, 1491, 1495, 1504, 1514, 1519, 1528, 3001, 3026, 3028, 3034, 3064, 3077, 3101, 3103, 3105, 3107, 3110, 3112, 3122, 3149, 3169, 3189, 3529
Zero-point energy: 672 kJ/mol
Entropy at 298.15 K (vibrations below 60 cm^-1 counted as 60): 536.4 J/(mol K)
Rotational constants (GHz): 0.896, 0.344, 0.294

CC(C)(C)CS(=O)(=O)NCC(F)(F)F, C7H14F3NO2S

28
CC(C)(C)CS(=O)(=O)NCC(F)(F)F
N 1.1135 0.5007 2.0459
H -0.9830 0.3222 -3.3060
C -2.3270 1.1330 -1.0758
H 0.7506 0.7635 2.9475
C 2.8667 -1.1939 2.0529
H -2.9547 1.1714 -1.9666
C -1.3341 -0.0199 -1.2109
H 2.8836 0.6265 0.9619
S 0.2356 1.1617 0.8235
H 0.2626 -0.9740 -0.0859
H 0.1795 1.1450 -2.2577
H 3.0830 0.8045 2.7068
H 0.3002 -0.5971 -2.5173
O -0.7633 1.9548 1.4657
H -1.1877 -0.6445 0.8722
F 2.4526 -1.7005 3.2175
C 2.5335 0.2755 1.9304
H -1.8215 2.0919 -0.9748
C -0.3970 0.2330 -2.3907
F 4.1870 -1.3768 1.9759
H -2.9712 1.0028 -0.2063
C -0.5396 -0.2552 0.0857
C -2.1064 -1.3171 -1.4622
H -2.6597 -1.2438 -2.3986
O 1.1480 1.7330 -0.1179
H -2.8198 -1.5115 -0.6606
F 2.2989 -1.9148 1.0803
H -1.4304 -2.1704 -1.5351

Harmonic vibrations (cm^-1): 23, 28, 45, 69, 109, 141, 194, 227, 238, 262, 265, 284, 294, 304, 322, 332, 369, 373, 384, 413, 462, 499, 531, 538, 592, 602, 674, 752, 790, 843, 853, 880, 942, 956, 962, 971, 985, 1055, 1064, 1149, 1169, 1181, 1192, 1209, 1231, 1286, 1311, 1314, 1323, 1330, 1386, 1405, 1413, 1435, 1436, 1450, 1459, 1484, 1486, 1491, 1495, 1513, 1516, 1525, 3026, 3033, 3038, 3057, 3084, 3101, 3104, 3109, 3114, 3120, 3126, 3142, 3145, 3622
Zero-point energy: 584 kJ/mol
Entropy at 298.15 K (vibrations below 60 cm^-1 counted as 60): 520.9 J/(mol K)
Rotational constants (GHz): 1.046, 0.342, 0.305